# Conformers, computed (isolated molecules, atoms numbered as in the SMILES, hydrogens last, machine-learned potential, ±0.004 eV)

## CC(=O)Nc1ncccc1N

conformer	shape	relative energy (eV)
1	C1-C2-N4-C5 170°; C2-N4-C5-N6 -136°; C9-C10-N11-H19 141°; hydrogen bond N11-H···O3 1.87 Å	0.000
2	C1-C2-N4-C5 -13°; C2-N4-C5-N6 -24°; C9-C10-N11-H19 139°	0.159
3	C1-C2-N4-C5 -17°; C2-N4-C5-N6 -97°; C9-C10-N11-H19 -158°	0.190

## CC(=S)OCO

conformer	shape	relative energy (eV)
1	C1-C2-O4-C5 -178°; C2-O4-C5-O6 -72°; O4-C5-O6-H12 76°	0.000
2	C1-C2-O4-C5 180°; C2-O4-C5-O6 175°; O4-C5-O6-H12 71°	0.149
3	C1-C2-O4-C5 177°; C2-O4-C5-O6 -83°; O4-C5-O6-H12 -69°	0.178

## N/C=C/C=N/S

conformer	shape	relative energy (eV)
1	H7-N1-C2-C3 -156°; C2-C3-C4-N5 -179°; C4-N5-S6-H12 -180°	0.000
2	H7-N1-C2-C3 -160°; C2-C3-C4-N5 -8°; C4-N5-S6-H12 173°	0.106